**Enthalpies of homolysis, calculated (isolated molecules, 298.15 K, machine-learned potential, ±0.02 eV)**

C=CC(N=C=O)OC(F)(F)F

bond: radicals formed | enthalpy of homolysis (eV)
C-N: C=C[CH]OC(F)(F)F + [N]=C=O | 3.313
C-O: C=C[CH]N=C=O + [O]C(F)(F)F | 3.442
C-H: C=C[C](N=C=O)OC(F)(F)F + hydrogen atom, [H] | 3.549
C-C: vinyl radical, [CH]=C + O=C=N[CH]OC(F)(F)F | 4.168
C-O: C=CC([O])N=C=O + F[C](F)F | 4.431
C-H: C=[C]C(N=C=O)OC(F)(F)F + hydrogen atom, [H] | 4.836
C-H: [CH]=CC(N=C=O)OC(F)(F)F + hydrogen atom, [H] | 4.886
C-F: C=CC(N=C=O)O[C](F)F + fluorine atom, [F] | 5.538

C=CC(N=C=O)Oc1ccccc1

C-O: C=C[CH]N=C=O + phenoxy radical, [O]c1ccccc1 | 2.172
C-N: C=C[CH]Oc1ccccc1 + [N]=C=O | 3.321
C-H: C=C[C](N=C=O)Oc1ccccc1 + hydrogen atom, [H] | 3.439
C-C: vinyl radical, [CH]=C + O=C=N[CH]Oc1ccccc1 | 4.089
C-O: C=CC([O])N=C=O + phenyl radical, [c]1ccccc1 | 4.404
C-H: C=[C]C(N=C=O)Oc1ccccc1 + hydrogen atom, [H] | 4.814
C-H: [CH]=CC(N=C=O)Oc1ccccc1 + hydrogen atom, [H] | 4.872
C-H: C=CC(N=C=O)Oc1c[c]ccc1 + hydrogen atom, [H] | 4.892
C-H: C=CC(N=C=O)Oc1cc[c]cc1 + hydrogen atom, [H] | 4.933
C-H: C=CC(N=C=O)Oc1[c]cccc1 + hydrogen atom, [H] | 4.980

C=CC(N=C=O)P(C)C

C-P: C=C[CH]N=C=O + C[P]C | 2.342
C-N: C=C[CH]P(C)C + [N]=C=O | 3.286
C-P: C=CC(N=C=O)[P]C + methyl radical, [CH3] | 3.292
C-H: C=C[C](N=C=O)P(C)C + hydrogen atom, [H] | 3.381
C-C: vinyl radical, [CH]=C + CP(C)[CH]N=C=O | 4.012
C-H: [CH2]P(C)C(C=C)N=C=O + hydrogen atom, [H] | 4.271
C-H: C=[C]C(N=C=O)P(C)C + hydrogen atom, [H] | 4.782
C-H: [CH]=CC(N=C=O)P(C)C + hydrogen atom, [H] | 4.880

C=CC(N=C=O)S(C)(=O)=O

C-S: C=C[CH]N=C=O + C[S](=O)=O | 2.229
C-S: C=CC(N=C=O)[S](=O)=O + methyl radical, [CH3] | 3.126
C-N: C=C[CH]S(C)(=O)=O + [N]=C=O | 3.364
C-H: C=C[C](N=C=O)S(C)(=O)=O + hydrogen atom, [H] | 3.510
C-C: vinyl radical, [CH]=C + CS(=O)(=O)[CH]N=C=O | 4.115
C-H: [CH2]S(=O)(=O)C(C=C)N=C=O + hydrogen atom, [H] | 4.551
C-H: C=[C]C(N=C=O)S(C)(=O)=O + hydrogen atom, [H] | 4.871
C-H: [CH]=CC(N=C=O)S(C)(=O)=O + hydrogen atom, [H] | 4.883

C=CC(N=C=O)[N+](=O)[O-]

C-N: C=C[CH]N=C=O + O=[N+][O-] | 1.769
C-N: C=C[CH][N+](=O)[O-] + [N]=C=O | 3.257
C-H: C=C[C](N=C=O)[N+](=O)[O-] + hydrogen atom, [H] | 3.323
C-C: vinyl radical, [CH]=C + O=C=N[CH][N+](=O)[O-] | 3.859
C-H: C=[C]C(N=C=O)[N+](=O)[O-] + hydrogen atom, [H] | 4.857
C-H: [CH]=CC(N=C=O)[N+](=O)[O-] + hydrogen atom, [H] | 4.879

C=CC(N=C=O)[Si](C)(C)C

C-Si: C=C[CH]N=C=O + C[Si](C)C | 3.084
C-N: C=C[CH][Si](C)(C)C + [N]=C=O | 3.298
C-H: C=C[C](N=C=O)[Si](C)(C)C + hydrogen atom, [H] | 3.368
C-C: vinyl radical, [CH]=C + C[Si](C)(C)[CH]N=C=O | 3.962
C-Si: C=CC(N=C=O)[Si](C)C + methyl radical, [CH3] | 4.077
C-H: [CH2][Si](C)(C)C(C=C)N=C=O + hydrogen atom, [H] | 4.397
C-H: C=[C]C(N=C=O)[Si](C)(C)C + hydrogen atom, [H] | 4.689
C-H: [CH]=CC(N=C=O)[Si](C)(C)C + hydrogen atom, [H] | 4.828

C=CC(N=C=O)c1ccc(C(F)(F)F)cc1

C-N: C=C[CH]c1ccc(C(F)(F)F)cc1 + [N]=C=O | 2.989
C-H: C=C[C](N=C=O)c1ccc(C(F)(F)F)cc1 + hydrogen atom, [H] | 3.317
C-C: vinyl radical, [CH]=C + O=C=N[CH]c1ccc(C(F)(F)F)cc1 | 3.567
C-C: C=C[CH]N=C=O + FC(F)(F)c1cc[c]cc1 | 3.603
C-H: C=[C]C(N=C=O)c1ccc(C(F)(F)F)cc1 + hydrogen atom, [H] | 4.773
C-C: C=CC(N=C=O)c1cc[c]cc1 + F[C](F)F | 4.792
C-H: [CH]=CC(N=C=O)c1ccc(C(F)(F)F)cc1 + hydrogen atom, [H] | 4.839
C-H: C=CC(N=C=O)c1[c]cc(C(F)(F)F)cc1 + hydrogen atom, [H] | 4.922
C-H: C=CC(N=C=O)c1c[c]c(C(F)(F)F)cc1 + hydrogen atom, [H] | 4.949
C-F: C=CC(N=C=O)c1ccc([C](F)F)cc1 + fluorine atom, [F] | 5.160

C=CC(N=C=O)c1ccc(N)cc1

C-N: C=C[CH]c1ccc(N)cc1 + [N]=C=O | 3.014
C-H: C=C[C](N=C=O)c1ccc(N)cc1 + hydrogen atom, [H] | 3.183
C-C: vinyl radical, [CH]=C + Nc1ccc([CH]N=C=O)cc1 | 3.576
C-C: C=C[CH]N=C=O + Nc1cc[c]cc1 | 3.668
N-H: C=CC(N=C=O)c1ccc([NH])cc1 + hydrogen atom, [H] | 3.973
C-N: C=CC(N=C=O)c1cc[c]cc1 + amino radical, [NH2] | 4.550
C-H: C=[C]C(N=C=O)c1ccc(N)cc1 + hydrogen atom, [H] | 4.762
C-H: [CH]=CC(N=C=O)c1ccc(N)cc1 + hydrogen atom, [H] | 4.858
C-H: C=CC(N=C=O)c1[c]cc(N)cc1 + hydrogen atom, [H] | 4.910
C-H: C=CC(N=C=O)c1c[c]c(N)cc1 + hydrogen atom, [H] | 4.914